## Bond lengths and angles (computed, gas phase, atoms numbered as in the SMILES, hydrogens last)

### Nc1ccc(/C=C\C=N/Cl)cc1

bond: length (Å)
- N1-C2: 1.390
- C2:C3: 1.397
- C3:C4: 1.386
- C4:C5: 1.400
- C5-C6: 1.463
- C6=C7: 1.349
- C7-C8: 1.449
- C8=N9: 1.285
- N9-Cl10: 1.739
- C5:C11: 1.400
- C11:C12: 1.384
- C12:C2: 1.398

angle: value (degrees)
- N1-C2-C3: 120.6
- N1-C2-C12: 120.6
- C3-C2-C12: 118.6
- C2-C3-C4: 120.6
- C3-C4-C5: 121.2
- C4-C5-C6: 123.1
- C4-C5-C11: 117.6
- C6-C5-C11: 119.2
- C5-C6-C7: 127.8
- C6-C7-C8: 124.0
- C7-C8-N9: 130.0
- C8-N9-Cl10: 114.6
- C5-C11-C12: 121.5
- C11-C12-C2: 120.4

### Nc1ccc(/C=C/C=N/OC(F)(F)F)cc1

bond: length (Å)
- N1-C2: 1.389
- C2:C3: 1.396
- C3:C4: 1.386
- C4:C5: 1.398
- C5-C6: 1.456
- C6=C7: 1.346
- C7-C8: 1.442
- C8=N9: 1.281
- N9-O10: 1.423
- O10-C11: 1.358
- C11-F12: 1.323
- C11-F13: 1.327
- C11-F14: 1.327
- C5:C15: 1.401
- C15:C16: 1.382
- C16:C2: 1.401

angle: value (degrees)
- N1-C2-C3: 120.9
- N1-C2-C16: 120.5
- C3-C2-C16: 118.6
- C2-C3-C4: 120.3
- C3-C4-C5: 121.6
- C4-C5-C6: 119.2
- C4-C5-C15: 117.6
- C6-C5-C15: 123.2
- C5-C6-C7: 127.0
- C6-C7-C8: 121.0
- C7-C8-N9: 119.3
- C8-N9-O10: 108.5
- N9-O10-C11: 108.8
- O10-C11-F12: 106.3

### Nc1ccc(/C=C/C=N\OC(F)(F)F)cc1

bond: length (Å)
- N1-C2: 1.388
- C2:C3: 1.396
- C3:C4: 1.386
- C4:C5: 1.398
- C5-C6: 1.455
- C6=C7: 1.348
- C7-C8: 1.444
- C8=N9: 1.283
- N9-O10: 1.427
- O10-C11: 1.357
- C11-F12: 1.327
- C11-F13: 1.326
- C11-F14: 1.324
- C5:C15: 1.402
- C15:C16: 1.381
- C16:C2: 1.401

angle: value (degrees)
- N1-C2-C3: 120.9
- N1-C2-C16: 120.4
- C3-C2-C16: 118.6
- C2-C3-C4: 120.3
- C3-C4-C5: 121.6
- C4-C5-C6: 119.2
- C4-C5-C15: 117.6
- C6-C5-C15: 123.2
- C5-C6-C7: 127.0
- C6-C7-C8: 120.1
- C7-C8-N9: 128.6
- C8-N9-O10: 109.6
- N9-O10-C11: 108.5
- O10-C11-F12: 112.6

### Nc1ccc(/C=C\C=N\OC(F)(F)F)cc1

bond: length (Å)
- N1-C2: 1.390
- C2:C3: 1.398
- C3:C4: 1.384
- C4:C5: 1.399
- C5-C6: 1.465
- C6=C7: 1.347
- C7-C8: 1.448
- C8=N9: 1.281
- N9-O10: 1.422
- O10-C11: 1.359
- C11-F12: 1.326
- C11-F13: 1.322
- C11-F14: 1.327
- C5:C15: 1.399
- C15:C16: 1.386
- C16:C2: 1.397

angle: value (degrees)
- N1-C2-C3: 120.6
- N1-C2-C16: 120.7
- C3-C2-C16: 118.6
- C2-C3-C4: 120.4
- C3-C4-C5: 121.5
- C4-C5-C6: 119.4
- C4-C5-C15: 117.6
- C6-C5-C15: 122.9
- C5-C6-C7: 127.6
- C6-C7-C8: 124.7
- C7-C8-N9: 118.3
- C8-N9-O10: 108.6
- N9-O10-C11: 108.7
- O10-C11-F12: 112.6

### Nc1ccc(/N=C\C=C/C(=O)O)cc1

bond: length (Å)
- N1-C2: 1.398
- C2:C3: 1.395
- C3:C4: 1.388
- C4:C5: 1.396
- C5-N6: 1.408
- N6=C7: 1.283
- C7-C8: 1.466
- C8=C9: 1.344
- C9-C10: 1.476
- C10=O11: 1.206
- C10-O12: 1.351
- C5:C13: 1.396
- C13:C14: 1.385
- C14:C2: 1.398

angle: value (degrees)
- N1-C2-C3: 120.8
- N1-C2-C14: 120.6
- C3-C2-C14: 118.6
- C2-C3-C4: 120.6
- C3-C4-C5: 120.7
- C4-C5-N6: 122.8
- C4-C5-C13: 118.6
- N6-C5-C13: 118.4
- C5-N6-C7: 120.4
- N6-C7-C8: 125.5
- C7-C8-C9: 126.4
- C8-C9-C10: 124.6
- C9-C10-O11: 127.1
- C9-C10-O12: 110.6